Enthalpies of isomers (computed, isolated molecules, 298.15 K)

C12H20O (±2 kJ/mol)

isomer: ΔH relative to the lowest isomer listed (kJ/mol)
C1CC([C@H]2CC[C@H]([C@@H]3CO3)CC2)C1: 147
CC(=O)C[C@@H]1CC[C@@H](C2CCC2)C1: 51
CC(=O)[C@H]1CC[C@H](C2CCC2)CC1: 29
C=CC[C@H]1CC[C@H](CC(C)=O)CC1: 12
C=C(C)[C@H]1CC[C@H](CC(C)=O)CC1: 0

C10H12N2O4 (±1.1 kJ/mol)

CO/C(CO)=N\Cc1ccc([N+](=O)[O-])cc1: 2
CO/C(CO)=N/Cc1ccc([N+](=O)[O-])cc1: 0

C5H8N2O3S (±2 kJ/mol)

O=C1C[C@@H](S)CCN1[N+](=O)[O-]: 320
O=C1C[C@@H]([N+](=O)[O-])CCN1S: 276
C[S@@](=O)[C@H]1NC(=O)[C@@H]1C(N)=O: 50
C[S@@](=O)[C@H]1C(=O)NC(=O)[C@@H]1N: 0